Geometry, computed (isolated molecules, Å, at the energy minimum)

**O=C(O)/C=C/C=C/c1ccc(F)cc1, C11H9FO2**

23
O=C(O)/C=C/C=C/c1ccc(F)cc1
O -3.8859 -1.0143 3.2016
C -3.5874 0.1444 3.0477
O -4.2340 1.1494 3.6789
C -2.5131 0.6556 2.1835
C -1.7557 -0.1966 1.4732
C -0.6856 0.2142 0.5987
C 0.0493 -0.6726 -0.0987
C 1.1520 -0.3730 -1.0085
C 1.5893 0.9316 -1.2736
C 2.6419 1.1705 -2.1420
C 3.2610 0.0905 -2.7508
F 4.2800 0.3206 -3.5919
C 2.8634 -1.2120 -2.5195
C 1.8064 -1.4322 -1.6452
H -4.9162 0.7299 4.2175
H -2.3666 1.7257 2.1450
H -1.9642 -1.2572 1.5632
H -0.4922 1.2775 0.5213
H -0.1878 -1.7254 0.0169
H 1.1053 1.7733 -0.7998
H 2.9865 2.1717 -2.3527
H 3.3723 -2.0259 -3.0134
H 1.4814 -2.4457 -1.4514

Rotational constants (GHz): 3.385, 0.183, 0.174

**O=C(O)/C=C\C=C\c1ccc(F)cc1, C11H9FO2**

23
O=C(O)/C=C\C=C\c1ccc(F)cc1
O 0.6668 1.5426 3.1721
C -0.0012 2.5452 3.0760
O -0.0322 3.4766 4.0560
C -0.8642 2.9437 1.9545
C -1.0226 2.2337 0.8193
C -0.3994 0.9779 0.4766
C -0.6480 0.3875 -0.7090
C -0.0830 -0.8717 -1.1857
C -0.4471 -1.3405 -2.4515
C 0.0643 -2.5283 -2.9597
C 0.9508 -3.2452 -2.1800
F 1.4557 -4.3929 -2.6574
C 1.3377 -2.8196 -0.9191
C 0.8173 -1.6332 -0.4280
H 0.5529 3.1497 4.7504
H -1.3903 3.8776 2.0809
H -1.6899 2.6490 0.0714
H 0.2685 0.5389 1.2018
H -1.3306 0.8816 -1.3941
H -1.1423 -0.7652 -3.0484
H -0.2121 -2.8953 -3.9366
H 2.0318 -3.4138 -0.3441
H 1.1170 -1.2981 0.5545

Rotational constants (GHz): 2.235, 0.228, 0.207